**Geometry (computed, gas phase, Å, at the energy minimum)**

49
C14H26N6O2S
H -2.6586 -0.0678 -5.0840
C -1.0038 1.2701 5.0310
H 2.6044 -0.9314 -2.0384
O -2.2574 1.7237 1.4525
O -0.0669 2.4972 0.5446
H 2.1086 -0.8771 4.4889
H -0.8679 1.6656 -3.6195
H 2.6420 -2.3367 -3.1137
C 1.2667 0.4864 5.7606
N 1.4160 -0.1433 4.4493
H 0.8212 1.3595 2.7144
H 0.2920 -1.2377 3.0578
N 0.0606 -0.0255 -0.7665
H 0.4169 0.7127 -1.3601
H -1.6593 -2.0718 -3.6768
H 2.4841 -2.5558 -1.3677
H 2.2488 0.8018 6.1105
C 0.2412 -1.0777 -3.5809
C -1.6399 -0.4524 -5.1286
C -0.6668 0.6736 -5.5140
C 0.3345 1.6834 5.6387
H -1.7154 -0.4788 -2.9592
H -1.1723 1.4378 -6.1045
H 1.6860 0.3445 -3.8272
H -1.6292 -1.2281 -5.8948
C 2.1948 -1.9270 -2.2072
C -0.6119 0.0388 0.4086
H 0.1806 2.1353 6.6188
N -0.1925 1.3779 2.7208
H 0.2951 -2.8951 -2.4538
S -0.8577 1.5568 1.2716
H -1.7472 0.1395 3.3446
H 0.8062 2.4359 5.0043
H 0.6812 -1.5884 -4.4490
C 0.1426 -0.6810 3.9806
H -0.3263 -1.3502 4.7157
C -1.2682 -1.0587 -3.7695
H 0.1443 0.2814 -6.1316
C 0.0445 -1.3403 -1.1017
N -0.9992 -1.1487 0.7946
H 0.5763 2.1318 -4.4912
N 0.7340 0.3136 -3.4895
N -0.5779 -2.0372 -0.1763
H -1.5401 0.6212 5.7286
H -1.6304 2.1397 4.8372
H 0.8553 -0.2187 6.4987
C -0.7949 0.4940 3.7334
C -0.0665 1.2847 -4.2572
C 0.6725 -1.8773 -2.3428
SMILES: C[C@@H](c1nnc(S(=O)(=O)N[C@@H]2CCCNC2)[nH]1)[C@H]1CCCCN1

40
C14H18N6OS
C 1.5038 -0.5041 1.1481
C 4.6309 0.0595 1.1649
O -4.3792 0.7500 -0.4226
N -4.7239 0.5672 -2.7356
H 4.5652 0.1674 0.0790
H -2.1232 -0.2509 -2.7038
H 3.5334 -3.2497 1.3796
H 5.4978 -1.8962 1.1173
C 3.3812 -2.2018 1.1178
C -1.4375 0.4269 -0.7629
C -4.8954 0.1509 -1.5026
C 2.0725 -1.7408 1.7709
H -5.9492 -1.5171 -0.4554
C -3.5883 1.8857 -0.6932
C -2.1272 1.7591 -0.8447
C -5.6956 -1.0259 -1.3813
H -2.6677 3.2353 0.5176
H 5.5933 0.4792 1.4611
C 3.5281 0.8982 1.8195
H -2.0661 -0.2592 -0.1950
N -6.1167 -1.4825 -2.5390
H -4.1260 2.6474 -1.2414
H -0.7097 -1.1244 -2.0863
C 4.6162 -1.4167 1.5468
N 0.4827 1.7069 -0.0181
H 3.2715 -2.1659 0.0307
C 2.1870 0.7310 1.1740
C -1.1860 -0.1481 -2.1590
S -5.5368 -0.4836 -3.6943
H -1.6461 2.4983 -1.4722
N 0.3356 -0.5974 0.5392
N 1.6680 1.8028 0.5937
H 4.7200 -1.4972 2.6334
C -0.1316 0.5331 -0.0224
H 3.7742 1.9565 1.7546
N -2.7449 2.2324 0.4108
H 3.4618 0.6395 2.8807
H -0.5312 0.5143 -2.7268
H 2.2462 -1.5656 2.8366
H 1.3128 -2.5147 1.6805
SMILES: C[C@@H](c1nnc2c(n1)CCCCC2)[C@@H]1N[C@@H]1Oc1cnsn1

40
C14H18N6OS
C -1.6694 0.8910 3.3381
C -1.0274 -1.8170 -4.8081
C -0.9935 0.6939 4.6907
C 1.3383 0.6160 2.4106
C -0.9090 1.8105 2.3739
C 0.2355 1.1297 1.6915
C 1.2164 0.3408 -0.1874
C 1.4541 0.7292 3.8995
C -2.1273 -2.2031 -5.6327
C 0.8877 1.4054 -2.4453
H 2.4309 0.3296 4.1660
H 0.2385 -1.0178 4.2288
H 1.2414 -2.4622 -1.2123
H -0.5390 2.6803 2.9247
H -1.6697 0.1310 5.3365
C 0.3537 -0.0195 4.6588
H 0.8299 1.1895 -3.5107
C 0.0983 -0.9109 -1.9682
N 2.2596 -0.1651 0.4550
H -2.7819 -3.0404 -5.4508
N 0.1830 0.9890 0.3802
H -1.5745 2.1703 1.5915
O -0.7166 -2.5020 -3.7005
H -0.9257 -0.5841 -1.8328
N -0.3756 -0.7587 -5.2312
H 2.1309 -0.2937 -1.9602
N 0.3033 -2.3240 -1.5748
H -1.8346 -0.0764 2.8565
H -0.0570 1.8412 -2.1247
H -0.8617 1.6735 5.1609
H 0.6904 -0.1609 5.6866
N -2.2888 -1.4190 -6.6743
N 2.3181 -0.0175 1.7841
H 1.2910 -1.9751 -3.5002
C 1.1616 0.1187 -1.6740
H 1.4381 1.7838 4.1906
H 1.6772 2.1357 -2.2736
S -1.1232 -0.2769 -6.6073
H -2.6553 1.3261 3.5060
C 0.3519 -1.9608 -2.9615
SMILES: C[C@@H](c1nnc2c(n1)CCCCC2)[C@@H]1N[C@H]1Oc1cnsn1

40
C14H18N6OS
C 0.7691 2.4138 -0.3969
H -3.0619 -2.5287 -2.4529
C -2.8473 -1.4212 1.5629
C 5.8112 -0.0121 0.6264
C -1.2527 -0.6245 -0.2645
H -4.4977 -0.5715 0.4701
N 3.7923 -0.2577 -0.4609
N 1.9855 2.4675 1.9313
C -1.5465 -1.8101 -1.1289
N -0.7707 1.5576 1.2436
H 1.7044 1.3355 -2.0186
H -3.3316 -0.8870 -1.9110
C 1.1580 2.2632 -1.8618
C 4.4161 0.2862 0.5585
N -1.6126 0.6368 1.7180
H -3.0895 -1.0703 2.5644
H -4.9570 -2.5366 -0.9839
H -0.8871 -1.7411 -1.9916
N 6.2210 -0.7839 -0.3541
C -0.1968 1.3510 0.0611
C -1.8693 -0.4421 0.9910
H -4.8870 -2.0250 1.3641
C -3.9739 -2.4157 -0.5254
H 0.2642 3.3720 -0.2480
C 2.0261 2.4409 0.4579
H -1.2951 -2.7274 -0.5884
C 2.4569 1.2922 1.2674
H -2.3709 -2.4010 1.6625
C -4.1263 -1.5658 0.7315
H 1.0324 2.3234 2.2561
N -0.4027 0.2797 -0.7213
H 1.7927 3.0981 -2.1562
H 6.4894 0.3424 1.3862
H 0.2787 2.2533 -2.5025
C -3.0114 -1.8781 -1.5792
H 2.8115 3.0692 0.0551
H 1.8706 0.3817 1.2827
O 3.8306 1.0585 1.4800
H -3.6449 -3.4177 -0.2329
S 4.9222 -1.1055 -1.2922
SMILES: C[C@@H](c1nnc2c(n1)CCCCC2)[C@H]1N[C@@H]1Oc1cnsn1

40
C14H18N6OS
H -0.1015 2.3832 1.7728
N -1.0798 0.1728 -1.8699
C 0.3325 3.5576 0.0479
C -1.2339 -4.0479 -0.4219
H -0.0875 3.9376 -0.8741
N -0.2478 0.1780 0.7477
H -2.6598 -2.7630 -1.4096
C -1.9441 3.1998 1.0044
C -1.7048 -3.2470 -1.6308
C -0.2775 -0.9561 0.0662
H -1.8698 4.1574 1.5186
C -0.7113 -2.1900 -2.1237
H -1.9485 -2.7469 1.1463
H -1.9641 -4.8339 -0.2204
H -1.8914 -3.9419 -2.4509
C -0.6311 1.2790 0.0775
H -0.2976 -4.5538 -0.6775
S 2.9574 -0.4416 -1.1389
C 0.1102 -2.2128 0.7802
C 2.6278 1.3169 0.4110
H 2.4544 3.6994 -0.6753
N -1.0619 1.3124 -1.1754
H 0.4251 -1.9202 1.7801
N 3.3325 -0.8583 0.3982
H -2.4224 3.3577 0.0392
O 2.3317 2.4788 1.0117
H -0.9705 -1.8768 -3.1335
C -1.0197 -3.2464 0.8575
N 2.4964 1.1065 -0.8758
H 1.0659 4.3577 1.7968
C -0.5556 2.5956 0.8047
H 3.2756 0.1708 2.2166
C 1.7970 3.4628 0.1487
C 3.1084 0.1941 1.1515
H -2.5726 2.5361 1.5965
N 1.1313 4.5589 0.8033
H 0.9766 -2.6587 0.2830
C -0.6832 -0.9502 -1.2852
H 0.2922 -2.6259 -2.1599
H -0.7786 -3.9420 1.6624
SMILES: C[C@@H](c1nnc2c(n1)CCCCC2)[C@H]1N[C@H]1Oc1cnsn1

42
C14H19N9
C 1.2395 -1.1129 -0.9760
H 1.8524 -1.1613 -3.0579
C -0.1563 3.8866 0.2449
C -2.4875 3.3211 0.9211
H 1.8172 -2.5725 0.4631
C 1.3276 -0.6165 -2.2857
H 0.0300 2.1511 2.1673
H -0.2810 -5.1798 3.2584
C -0.6336 -3.8034 0.5596
C 0.5546 -0.3651 -0.0397
C -0.0364 0.8521 -0.4288
C 1.8291 -2.4483 -0.6203
H 0.9448 3.4137 -1.4753
N 1.2636 5.3269 1.0375
N 0.8575 3.9947 -0.6556
H -2.2216 3.4855 1.9622
H -1.9175 -2.0942 1.2542
H -1.5559 2.8515 -0.9545
C -1.3616 -2.9950 1.4451
N 0.0815 1.3444 -1.6650
C -1.2820 2.9109 0.0956
N -0.1046 -4.8087 1.2627
H 0.8131 1.0247 -3.5595
H 1.1628 -3.5304 -2.3640
H -3.2574 2.5543 0.8525
H -1.3704 1.3247 2.3499
N -0.5078 1.3571 1.8246
C 1.0765 -3.6091 -1.2787
C 0.7451 0.5993 -2.5660
N -1.2794 -3.5066 2.6737
H 0.4549 -0.6990 0.9806
N -0.8288 1.5625 0.4669
H -0.9058 -2.7492 -1.2466
N 0.0645 4.6738 1.2693
N -0.5235 -4.5740 2.4961
H 1.5489 -4.5462 -0.9826
C 1.7133 4.8984 -0.1118
H 2.8725 -2.4804 -0.9390
H -0.8757 -4.4931 -1.4306
H -2.8862 4.2579 0.5384
C -0.4063 -3.6582 -0.9087
H 2.6298 5.2127 -0.5776
SMILES: C[C@@H](c1nnc[nH]1)N(N)c1cc(CCCc2cn[nH]n2)ccn1